# Reaction enthalpies from bond strengths, computed (gas phase, 298.15 K, bond dissociation enthalpies in kJ/mol, from a machine-learned potential, ±2 kJ/mol)

CS(=O)(=O)CP(=O)(O)O + chloromethane (CCl) -> methane (C) + O=P(O)(O)CS(=O)(=O)CCl: ΔH 6.2 kJ/mol
  broken: H-C in CS(=O)(=O)CP(=O)(O)O 438.4, C-Cl in chloromethane (CCl) 349.7
  formed: H-C in methane (C) 438.0, C-Cl in O=P(O)(O)CS(=O)(=O)CCl 343.9

FC1CCCCN1 + hydrogen sulfide (S) -> FC1CCCC(S)N1 + hydrogen ([H][H]): ΔH 42.2 kJ/mol
  broken: C-H in FC1CCCCN1 391.7, S-H in hydrogen sulfide (S) 380.5
  formed: C-S in FC1CCCC(S)N1 294.6, H-H in hydrogen ([H][H]) 435.4

FC(F)n1ccnn1 + hydrogen chloride (Cl) -> FC(Cl)n1ccnn1 + hydrogen fluoride (F): ΔH 16.9 kJ/mol
  broken: C-F in FC(F)n1ccnn1 495.7, Cl-H in hydrogen chloride (Cl) 431.1
  formed: C-Cl in FC(Cl)n1ccnn1 339.6, F-H in hydrogen fluoride (F) 570.3

CC(=O)C=CCF + water (O) -> OCF + C=CC(C)=O: ΔH 29.7 kJ/mol
  broken: C-C in CC(=O)C=CCF 427.3, O-H in water (O) 496.4
  formed: C-O in OCF 431.5, C-H in C=CC(C)=O 462.5